# Geometry and vibrations (calculated, isolated molecules, Å, at the energy minimum)

## FC(F)(F)/C=C/C=N\CCl, C5H5ClF3N

Vibrational wavenumbers, cm⁻¹: 28, 49, 101, 109, 154, 216, 289, 322, 382, 426, 502, 549, 590, 668, 686, 744, 854, 879, 962, 993, 999, 1012, 1125, 1186, 1196, 1225, 1298, 1322, 1327, 1341, 1418, 1521, 1670, 1716, 3073, 3119, 3171, 3191, 3214
Zero-point energy: 62.4 kcal/mol
Entropy at 298.15 K (vibrations below 60 cm^-1 counted as 60): 421.9 J/(mol K)
Rotational constants (GHz): 2.250, 0.470, 0.428

15
FC(F)(F)/C=C/C=N\CCl C5H5ClF3N
N 2.270 -0.588 0.384
C -0.738 0.977 -0.918
F -2.742 0.277 0.098
C 1.765 -1.427 1.446
Cl 0.908 -2.867 0.812
F -2.800 0.789 -1.995
H -0.280 1.628 -1.652
F -2.588 2.337 -0.516
H -0.515 -0.497 0.553
H 1.860 0.747 -1.062
C -0.020 0.149 -0.157
H 2.598 -1.810 2.022
C 1.438 0.105 -0.291
H 1.068 -0.906 2.100
C -2.223 1.086 -0.825

## FC(F)(F)/C=C\C=N/CCl, C5H5ClF3N

Vibrational wavenumbers, cm⁻¹: 23, 44, 76, 119, 184, 233, 280, 311, 406, 488, 510, 552, 602, 637, 728, 740, 782, 840, 957, 995, 999, 1007, 1091, 1187, 1202, 1226, 1248, 1303, 1324, 1408, 1460, 1522, 1655, 1699, 3074, 3163, 3170, 3203, 3220
Zero-point energy: 62.4 kcal/mol
Entropy at 298.15 K (vibrations below 60 cm^-1 counted as 60): 420.1 J/(mol K)
Rotational constants (GHz): 2.844, 0.456, 0.433

15
FC(F)(F)/C=C\C=N/CCl C5H5ClF3N
H 0.761 -0.987 -0.847
C 1.079 -0.442 1.127
H -1.469 0.321 -3.401
C 0.729 0.340 2.359
N -1.377 0.662 -1.364
F 1.579 0.054 3.347
H -1.094 1.094 0.573
Cl -1.312 -1.801 -2.447
F -0.504 0.067 2.802
H 0.141 0.033 -2.706
H 1.924 -1.104 1.243
C -0.734 0.512 -0.268
C -0.931 -0.051 -2.538
C 0.423 -0.359 -0.035
F 0.785 1.662 2.155

## CSc1ncc(NN)c2ccccc12, C10H11N3S

Vibrational wavenumbers, cm⁻¹: 65, 82, 97, 137, 159, 179, 199, 214, 271, 318, 340, 406, 416, 433, 469, 474, 538, 578, 610, 632, 656, 680, 748, 772, 776, 794, 816, 874, 886, 946, 972, 982, 983, 1002, 1003, 1052, 1078, 1156, 1173, 1201, 1217, 1285, 1310, 1328, 1346, 1357, 1374, 1408, 1443, 1462, 1480, 1481, 1510, 1558, 1602, 1635, 1666, 1691, 3061, 3159, 3164, 3185, 3193, 3199, 3202, 3211, 3440, 3560, 3593
Zero-point energy: 124.8 kcal/mol
Entropy at 298.15 K (vibrations below 60 cm^-1 counted as 60): 464.4 J/(mol K)
Rotational constants (GHz): 0.818, 0.533, 0.324

25
CSc1ncc(NN)c2ccccc12 C10H11N3S
C 2.361 -1.408 -1.754
N -1.515 0.518 0.823
C -3.841 -0.973 1.135
H 3.288 -1.593 -2.279
S -2.561 -1.846 0.230
C 0.703 1.286 0.256
H 1.526 -3.340 -2.234
H 0.950 4.029 0.772
H 2.931 0.554 -1.176
H 2.626 1.898 0.315
N 1.579 3.347 1.171
H -3.504 -0.737 2.139
C -1.292 -0.621 0.229
N 1.694 2.273 0.264
C 2.163 -0.204 -1.121
C -0.057 -0.927 -0.436
H -4.689 -1.653 1.170
C 1.361 -2.396 -1.734
C 0.171 -2.156 -1.092
H 1.174 3.028 2.047
H -0.604 -2.911 -1.089
C -0.527 1.457 0.838
C 0.955 0.057 -0.436
H -0.782 2.377 1.344
H -4.111 -0.058 0.618